## Conformers, calculated (gas phase, atoms numbered as in the SMILES, hydrogens last, from a machine-learned potential, ±0.4 kJ/mol)

### C=C[C@H](CCO)OC/C=C/S

conformer	shape	relative energy (kJ/mol)
1	C1-C2-C3-C4 -114°; C2-C3-C4-C5 -66°; C3-C4-C5-O6 -72°; C4-C5-O6-H20 46°; C2-C3-O7-C8 -65°; hydrogen bond O6-H···O7 1.97 Å	0.0
2	C1-C2-C3-C4 -118°; C2-C3-C4-C5 176°; C3-C4-C5-O6 -63°; C4-C5-O6-H20 175°; C2-C3-O7-C8 -74°	5.6
3	C1-C2-C3-C4 -4°; C2-C3-C4-C5 178°; C3-C4-C5-O6 71°; C4-C5-O6-H20 -60°; C2-C3-O7-C8 59°; hydrogen bond O6-H···O7 2.06 Å	8.1
4	C1-C2-C3-C4 109°; C2-C3-C4-C5 171°; C3-C4-C5-O6 -178°; C4-C5-O6-H20 -66°; C2-C3-O7-C8 -82°	9.1
5	C1-C2-C3-C4 -109°; C2-C3-C4-C5 -60°; C3-C4-C5-O6 -67°; C4-C5-O6-H20 44°; C2-C3-O7-C8 -149°; hydrogen bond O6-H···O7 1.98 Å	9.3

### C=C[C@H](CCO)OC/C=C/S(C)(=O)=O

conformer	shape	relative energy (kJ/mol)
1	C1-C2-C3-C4 108°; C2-C3-C4-C5 177°; C3-C4-C5-O6 73°; C4-C5-O6-H23 -45°; C2-C3-O7-C8 -79°; hydrogen bond O6-H···O7 1.99 Å	0.0
2	C1-C2-C3-C4 107°; C2-C3-C4-C5 176°; C3-C4-C5-O6 74°; C4-C5-O6-H23 -47°; C2-C3-O7-C8 -77°; hydrogen bond O6-H···O7 2.04 Å	3.2
3	C1-C2-C3-C4 -117°; C2-C3-C4-C5 -62°; C3-C4-C5-O6 -70°; C4-C5-O6-H23 42°; C2-C3-O7-C8 -64°; hydrogen bond O6-H···O7 1.97 Å	9.6
4	C1-C2-C3-C4 -120°; C2-C3-C4-C5 179°; C3-C4-C5-O6 -61°; C4-C5-O6-H23 178°; C2-C3-O7-C8 -72°	10.6
5	C1-C2-C3-C4 -114°; C2-C3-C4-C5 68°; C3-C4-C5-O6 60°; C4-C5-O6-H23 67°; C2-C3-O7-C8 -67°	12.7

### C=C[C@H](CCO)OC/C=C\S(C)(=O)=O

conformer	shape	relative energy (kJ/mol)
1	C1-C2-C3-C4 -121°; C2-C3-C4-C5 179°; C3-C4-C5-O6 73°; C4-C5-O6-H23 -45°; C2-C3-O7-C8 -70°; hydrogen bond O6-H···O7 1.98 Å	0.0
2	C1-C2-C3-C4 107°; C2-C3-C4-C5 -67°; C3-C4-C5-O6 -69°; C4-C5-O6-H23 52°; C2-C3-O7-C8 -78°; hydrogen bond O6-H···O7 1.96 Å	0.2
3	C1-C2-C3-C4 -116°; C2-C3-C4-C5 -179°; C3-C4-C5-O6 -57°; C4-C5-O6-H23 -177°; C2-C3-O7-C8 -73°	2.2
4	C1-C2-C3-C4 -127°; C2-C3-C4-C5 177°; C3-C4-C5-O6 69°; C4-C5-O6-H23 -54°; C2-C3-O7-C8 51°; hydrogen bond O6-H···O7 2.00 Å	3.1
5	C1-C2-C3-C4 -121°; C2-C3-C4-C5 178°; C3-C4-C5-O6 -174°; C4-C5-O6-H23 -67°; C2-C3-O7-C8 -72°	12.9